Calculated conformers (gas phase, atoms numbered as in the SMILES, hydrogens last, machine-learned potential, ±0.004 eV):

CC(C)CN(C)/C=C\c1ccc(C(F)(F)F)cc1

conformer: shape | relative energy (eV)
- 1: C1-C2-C4-N5 -176°; C2-C4-N5-C6 78°; C4-N5-C7-C8 166°; C7-C8-C9-C10 -38°; C11-C12-C13-F14 143° | 0.000
- 2: C1-C2-C4-N5 -59°; C2-C4-N5-C6 104°; C4-N5-C7-C8 166°; C7-C8-C9-C10 147°; C11-C12-C13-F14 171° | 0.017
- 3: C1-C2-C4-N5 -61°; C2-C4-N5-C6 98°; C4-N5-C7-C8 166°; C7-C8-C9-C10 150°; C11-C12-C13-F14 114° | 0.017
- 4: C1-C2-C4-N5 -178°; C2-C4-N5-C6 -105°; C4-N5-C7-C8 29°; C7-C8-C9-C10 41°; C11-C12-C13-F14 -48° | 0.033
- 5: C1-C2-C4-N5 178°; C2-C4-N5-C6 60°; C4-N5-C7-C8 52°; C7-C8-C9-C10 -153°; C11-C12-C13-F14 147° | 0.034

C/C=C\N(C)CCl

- 1: C2-C3-N4-C5 -156°; C3-N4-C6-Cl7 -78° | 0.000
- 2: C2-C3-N4-C5 -5°; C3-N4-C6-Cl7 79° | 0.013